Computed positions (Å) and forces (kJ/mol/Å, ±0.9), one bond to hydrogen stretched or pressed. Atoms in the order of the SMILES, hydrogens last

molecule                          bond    relaxed length (Å)  length (Å)  force on H, away from its neighbour (kJ/mol/Å)  energy above the relaxed shape (kJ/mol)
CP(C)C(=O)CC(=O)C1CCC1            C1–H13  1.089               1.198       -252.5                                          15.2
N[C@@](O)(C[N+](=O)[O-])c1ccncc1  C9–H19  1.079               1.186       -275.5                                          16.5

# CP(C)C(=O)CC(=O)C1CCC1

atom  x (Å)   y (Å)   z (Å)   Fx (kJ/mol/Å)  Fy (kJ/mol/Å)  Fz (kJ/mol/Å)
C1    1.050   0.847   -2.854  -71.2          -218.1         23.8
P2    2.407   1.219   -1.669  -2.0           -6.9           -2.2
C3    3.476   -0.251  -1.857  -1.0           0.6            1.3
C4    1.566   0.748   -0.091  1.4            -2.7           6.5
O5    2.046   -0.057  0.683   -2.6           3.5            -4.7
C6    0.269   1.477   0.248   1.7            -2.2           -2.2
C7    -0.919  0.545   0.039   3.2            1.8            2.1
O8    -1.652  0.680   -0.915  -3.2           0.1            -2.8
C9    -1.121  -0.502  1.089   0.1            -3.5           0.3
C10   -1.739  -0.003  2.428   -0.8           0.2            2.2
C11   -2.563  -1.311  2.463   1.5            1.6            1.2
C12   -2.303  -1.475  0.950   3.2            -1.6           0.6
H13   0.665   -0.284  -2.763  79.4           238.7          -22.5
H14   0.207   1.515   -2.690  -3.9           -8.2           0.9
H15   1.430   1.014   -3.860  -2.0           -8.6           -1.0
H16   3.987   -0.196  -2.816  0.3            0.1            -1.5
H17   4.222   -0.249  -1.066  0.8            -0.2           0.4
H18   2.904   -1.177  -1.798  0.2            2.4            -0.1
H19   0.136   2.358   -0.375  -0.2           0.8            0.0
H20   0.329   1.759   1.299   -0.1           0.8            1.2
H21   -0.172  -1.005  1.287   -1.6           0.7            -0.3
H22   -1.056  0.197   3.250   -1.3           0.0            -1.3
H23   -2.378  0.865   2.265   0.7            -0.4           -0.4
H24   -3.595  -1.242  2.796   0.1            -0.2           -0.2
H25   -2.050  -2.078  3.042   -0.5           0.0            -0.4
H26   -2.087  -2.473  0.575   -0.5           0.9            0.3
H27   -3.088  -1.025  0.348   -2.0           0.9            -1.1

# N[C@@](O)(C[N+](=O)[O-])c1ccncc1

atom  x (Å)   y (Å)   z (Å)   Fx (kJ/mol/Å)  Fy (kJ/mol/Å)  Fz (kJ/mol/Å)
N1    -1.314  -1.018  -1.056  1.0            -1.9           2.3
C2    -0.876  -0.129  -0.007  -2.9           1.3            0.1
O3    -1.751  0.950   0.257   -3.7           -2.6           0.8
C4    -0.634  -0.946  1.266   -2.4           1.2            2.9
N5    -1.840  -1.708  1.728   1.3            -1.4           -0.3
O6    -1.644  -2.684  2.421   0.0            1.1            -1.0
O7    -2.951  -1.292  1.404   -0.9           0.2            0.5
C8    0.467   0.471   -0.383  -7.2           6.2            3.3
C9    0.787   1.784   -0.059  -167.5         152.4          118.2
C10   2.049   2.264   -0.395  -4.2           8.4            4.7
N11   2.984   1.538   -1.010  -1.3           -2.2           -1.2
C12   2.662   0.279   -1.316  2.3            -0.4           -0.9
C13   1.432   -0.298  -1.027  1.2            2.7            0.9
H14   -1.368  -0.506  -1.927  -0.1           0.8            -2.0
H15   -2.240  -1.370  -0.850  -0.2           0.4            -0.5
H16   -2.568  0.558   0.588   1.5            0.3            -0.6
H17   -0.375  -0.286  2.092   0.4            -0.6           -1.2
H18   0.141   -1.691  1.125   1.3            -1.3           0.0
H19   -0.004  2.484   0.481   182.7          -163.3         -125.9
H20   2.320   3.284   -0.156  0.1            0.0            -0.1
H21   3.427   -0.298  -1.819  -0.5           -0.1           0.2
H22   1.225   -1.320  -1.308  -0.7           -1.4           -0.2